Heats of reaction (calculated, gas phase, 298.15 K, ±0.7 kcal/mol)

reaction: heat of reaction (kcal/mol); Gibbs energy of reaction (kcal/mol)
C#CNNc1nc[nH]n1 + hydrogen ([H][H]) ⇌ C=CNNc1nc[nH]n1: -49.6; -40.4
C#CNNc1nc[nH]n1 + chlorine (ClCl) ⇌ C#CNNc1n[nH]c(Cl)n1 + hydrogen chloride (Cl): -26.3; -25.8
C#CNNc1nc[nH]n1 + nitric acid (O[N+](=O)[O-]) ⇌ C#CNNc1n[nH]c([N+](=O)[O-])n1 + water (O): -22.6; -21.1
OCCc1cc(C2CC2)on1 + methane (C) ⇌ ethanol (CCO) + Cc1cc(C2CC2)on1: 4.3; 1.4
OCCc1cc(C2CC2)on1 + nitric acid (O[N+](=O)[O-]) ⇌ O=[N+]([O-])c1c(CCO)noc1C1CC1 + water (O): -27.4; -25.8
OCCc1cc(C2CC2)on1 + chlorine (ClCl) ⇌ OCC(Cl)c1cc(C2CC2)on1 + hydrogen chloride (Cl): -28.2; -27.7
OCCc1cc(C2CC2)on1 + hydrogen ([H][H]) ⇌ CC(C)c1cc(CCO)no1: -38.0; -29.9
CCCC(=O)C=CCC(C)C + hydroxylamine (NO) ⇌ CCCC(C=CCC(C)C)=NO + water (O): -11.8; -9.8
CCCC(=O)C=CCC(C)C + bromine (BrBr) ⇌ CCCC(=O)C(Br)C(Br)CC(C)C: -24.3; -12.2
CCCC(=O)C=CCC(C)C + methane (C) ⇌ ethane (CC) + CCCC=CC(=O)CCC: 4.6; 3.2
CCCC(=O)C=CCC(C)C + hydrogen bromide (Br) ⇌ CCCC(=O)C(Br)CCC(C)C: -13.4; -2.4
C=CN1CCC(OC)CC1=O + chlorine (ClCl) ⇌ C=CN1CCC(OCCl)CC1=O + hydrogen chloride (Cl): -32.1; -31.2
C=CN1CCC(OC)CC1=O + hydrogen ([H][H]) ⇌ CCN1CCC(OC)CC1=O: -27.1; -18.7
C=CN1CCC(OC)CC1=O + hydrogen bromide (Br) ⇌ COC1CCN(C(C)Br)C(=O)C1: -16.4; -5.6
C=CN1CCC(OC)CC1=O + water (O) ⇌ COC1CCN(C(C)O)C(=O)C1: -13.2; -1.6